**Geometry, computed (isolated molecules, Å, at the energy minimum)**

Brc1cnccn1, C4H3BrN2:

10
Brc1cnccn1
N -0.584 0.099 -1.311
C -0.606 -0.344 1.016
C 1.327 0.322 0.090
H -2.293 -0.526 -0.323
Br -1.603 -0.885 2.525
H 1.258 0.702 -2.028
C -1.247 -0.275 -0.223
C 0.709 0.398 -1.148
N 0.664 -0.053 1.190
H 2.374 0.563 0.211

Rotational constants (GHz): 6.088, 1.041, 0.889

O=C(CN[N+](=O)[O-])OCc1ccccc1, C9H10N2O4:

25
O=C(CN[N+](=O)[O-])OCc1ccccc1
H -1.214 -3.810 2.847
C -1.577 -1.797 2.195
O 1.218 0.680 -0.360
C 0.999 0.749 1.073
H -2.649 -1.867 2.316
C 1.177 -1.612 1.889
H 1.240 -3.641 2.579
C 0.374 -0.513 1.584
C -1.008 -0.612 1.741
O -0.878 1.437 -0.720
N -0.430 1.529 -3.452
O -1.464 3.471 -3.686
C 0.610 -2.796 2.341
H -1.631 0.237 1.497
C 0.185 1.038 -1.120
H 0.381 1.617 1.285
H -1.390 1.220 -3.381
C -0.770 -2.890 2.493
H 0.457 -0.207 -2.827
H 1.517 1.198 -2.796
H 2.251 -1.535 1.775
O 0.550 3.443 -2.863
C 0.510 0.854 -2.590
H 1.994 0.890 1.483
N -0.454 2.916 -3.305

Rotational constants (GHz): 1.738, 0.257, 0.245

C=C(C)CC(=O)NCC(=O)O, C7H11NO3:

22
C=C(C)CC(=O)NCC(=O)O
H 0.414 0.277 -0.681
H 2.257 -1.402 0.694
C -1.819 0.747 0.285
H -2.320 0.896 2.359
H -2.008 2.643 -0.619
C -0.436 -1.379 0.211
O 4.101 -0.569 -0.947
O -0.252 -2.485 0.691
C -1.817 -0.746 0.112
C -1.545 1.243 1.673
C 1.915 -1.157 -0.314
H -2.224 -1.017 -0.864
H 1.993 -2.078 -0.894
H -1.511 2.330 1.708
H -0.595 0.853 2.044
O 2.496 0.957 -1.300
N 0.575 -0.645 -0.307
H -2.234 1.186 -1.735
C -2.028 1.569 -0.745
C 2.835 -0.128 -0.907
H -2.425 -1.234 0.873
H 4.629 0.139 -1.337

Rotational constants (GHz): 1.681, 0.616, 0.503

C=C(C)C[C@@H](N=O)N(C)C, C7H14N2O:

24
C=C(C)C[C@@H](N=O)N(C)C
C -0.099 -0.038 -2.023
H 1.542 -0.626 1.546
H -1.078 1.663 -0.050
H 0.563 -2.588 -1.851
H -0.764 -1.156 1.082
H 2.434 0.743 2.217
H 0.870 0.278 2.900
N -2.356 -0.561 -0.145
C -0.903 -0.471 0.243
H -0.158 -2.884 -0.265
C -0.230 -2.281 -1.170
C -0.692 0.972 0.700
O -3.065 -0.904 0.771
H 0.835 2.994 -0.225
H 2.375 2.590 0.715
C 1.441 0.372 1.974
H -1.194 -2.490 -1.651
N -0.049 -0.877 -0.834
C 1.350 2.345 0.470
H 0.641 -0.410 -2.730
H -1.299 1.103 1.600
H -1.079 -0.044 -2.513
C 0.745 1.286 1.011
H 0.169 0.984 -1.771

Rotational constants (GHz): 1.684, 0.961, 0.804

Sc1cccnc1Cl, C5H4ClNS:

12
Sc1cccnc1Cl
H 1.973 -0.915 -1.602
N -0.445 -1.471 0.660
C 0.557 -1.701 -0.191
H -1.802 2.303 1.213
C -0.863 -0.230 0.808
H 1.170 1.424 -1.301
H 0.872 -2.730 -0.284
S -0.849 2.540 0.307
C 1.167 -0.690 -0.920
Cl -2.172 -0.015 1.926
C -0.326 0.876 0.134
C 0.719 0.609 -0.751

Rotational constants (GHz): 1.908, 1.494, 0.838

C=CC[C@@H](C=C)C[C@H](C=C)CC, C12H20:

32
C=CC[C@@H](C=C)C[C@H](C=C)CC
C -0.655 -2.316 -0.995
C 0.236 1.236 0.404
C 2.622 1.043 1.172
H -1.130 1.840 1.953
H 1.127 -0.465 -4.064
C 1.320 0.833 1.357
C -1.079 -2.996 0.268
C -0.009 3.587 1.370
C -0.574 0.015 -0.042
H -0.279 -3.374 0.898
H -3.165 -2.798 0.058
H 0.418 4.032 0.470
C 0.230 -1.093 -0.735
H -1.530 2.449 0.360
C 0.893 -0.569 -1.977
H 2.987 1.540 0.282
H -1.538 -2.024 -1.568
H -1.072 -0.410 0.834
H 0.701 1.703 -0.469
H -0.158 -1.645 -3.469
C -2.341 -3.164 0.657
H 0.987 0.330 2.262
H 1.670 0.169 -1.815
H -2.584 -3.674 1.579
H -1.362 0.346 -0.726
H 3.355 0.728 1.901
H -0.713 4.301 1.795
C -0.698 2.270 1.045
H -0.092 -3.026 -1.607
H 0.801 3.443 2.083
C 0.602 -0.913 -3.232
H 1.030 -1.398 -0.050

Rotational constants (GHz): 1.095, 0.519, 0.442